## Bonds broken and formed (calculated, isolated molecules, 298.15 K, bond dissociation enthalpies in kJ/mol, from a machine-learned potential, ±2 kJ/mol)

FC1CCN(F)C1 + CCl -> C + FN1CCC(F)(Cl)C1; broken H-C in FC1CCN(F)C1 420, C-Cl in CCl 350; formed H-C in C 438, C-Cl in FN1CCC(F)(Cl)C1 356; ΔH 770 - 794 = -24 kJ/mol